Computed reaction thermochemistry (gas phase, 298.15 K, from a machine-learned potential, ±3 kJ/mol):

reaction: type; heat of reaction (kJ/mol)
COC(=O)c1ncccc1C(F)(F)F + O[N+](=O)[O-] -> COC(=O)c1nc([N+](=O)[O-])ccc1C(F)(F)F + O: nitration of the aromatic ring with nitric acid; -109.3
CC(O)C(=O)OCF + ClCl -> CC(O)(Cl)C(=O)OCF + Cl: chlorination of a saturated carbon; -132.1
NCn1nnc(Cl)n1 + ClCl -> NC(Cl)n1nnc(Cl)n1 + Cl: chlorination of a saturated carbon; -112.8
CC(=O)Nc1cc(Cl)cnn1 + ClCl -> CC(=O)Nc1cc(Cl)c(Cl)nn1 + Cl: chlorination of the aromatic ring; -112.9
Cc1cccc2c(CO)c(CCCC3CCCNC3)nnc12 + ClCl -> Cc1cccc2c(CO)c(CCC(Cl)C3CCCNC3)nnc12 + Cl: chlorination of a saturated carbon; -126.8
COC(=O)CC(=O)C=CCC=O + [H][H] -> COC(=O)CC(O)C=CCC=O: hydrogenation of the C=O bond; -62.4